## Effects of one substituent (computed, isolated molecules)

### Length of the C-C bond

substituent	molecule	length of the C-C bond (Å)
carboxy	CN(CC(N)=O)C(=O)CC(=O)O	1.513
methylsulfonyl	CN(CC(N)=O)C(=O)CS(C)(=O)=O	1.516
isopropyl	CC(C)CC(=O)N(C)CC(N)=O	1.517
fluoro	CN(CC(N)=O)C(=O)CF	1.517
dimethylamino	CN(C)CC(=O)N(C)CC(N)=O	1.519
carbamoyl	CN(CC(N)=O)C(=O)CC(N)=O	1.521
hydroxy	CN(CC(N)=O)C(=O)CO	1.522
acetamido	CC(=O)NCC(=O)N(C)CC(N)=O	1.535

### Length of the C-N bond

substituent	molecule	length of the C-N bond (Å)
H	O=C(O)NCO	1.354
phenyl	O=C(O)N(CO)c1ccccc1	1.360
difluoromethyl	O=C(O)N(CO)C(F)F	1.362
2-furyl	O=C(O)N(CO)c1ccco1	1.364
dimethylphosphino	CP(C)N(CO)C(=O)O	1.365
cyano	N#CN(CO)C(=O)O	1.391
nitro	O=C(O)N(CO)[N+](=O)[O-]	1.431

### Length of the N:N bond

substituent	molecule	length of the N:N bond (Å)
carboxy	C#Cc1cc(C(=O)O)[nH]n1	1.328
methylsulfonyl	C#Cc1cc(S(C)(=O)=O)[nH]n1	1.330
aminomethyl	C#Cc1cc(CN)[nH]n1	1.339
4-methoxyphenyl	C#Cc1cc(-c2ccc(OC)cc2)[nH]n1	1.340
bromo	C#Cc1cc(Br)[nH]n1	1.341
benzyl	C#Cc1cc(Cc2ccccc2)[nH]n1	1.341
methyl	C#Cc1cc(C)[nH]n1	1.342
fluoro	C#Cc1cc(F)[nH]n1	1.348